**Electron affinities of radicals (calculated, gas phase, 298.15 K, machine-learned potential, ±1.7 kJ/mol)**

| radical | anion | electron affinity (kJ/mol) |
| --- | --- | --- |
| B[CH]C(N)=O | B[CH-]C(N)=O | 279.1 |
| BCCC#[C] | BCCC#[C-] | 331.3 |